Reaction enthalpies from bond strengths (calculated, isolated molecules, 298.15 K, bond dissociation enthalpies in kJ/mol, ±1.9 kJ/mol)

CC(=O)C(Cl)Cl + O (water) → O=C(O)C(Cl)Cl + C (methane); broken C-C in CC(=O)C(Cl)Cl 370, O-H in O (water) 496; formed C-O in O=C(O)C(Cl)Cl 454, C-H in C (methane) 438; ΔH 866 - 892 = -26 kJ/mol

CC(=O)OC(Cl)Cl + O (water) → CC(=O)OC(O)(Cl)Cl + [H][H] (hydrogen); broken C-H in CC(=O)OC(Cl)Cl 409, O-H in O (water) 496; formed C-O in CC(=O)OC(O)(Cl)Cl 416, H-H in [H][H] (hydrogen) 435; ΔH 905 - 851 = 54 kJ/mol

CC(C)(C)C(Cl)Cl + O (water) → CC(C)(O)C(Cl)Cl + C (methane); broken C-C in CC(C)(C)C(Cl)Cl 360, O-H in O (water) 496; formed C-O in CC(C)(O)C(Cl)Cl 398, C-H in C (methane) 438; ΔH 856 - 836 = 20 kJ/mol